# Weakest bonds, calculated (gas phase, 298.15 K, from a machine-learned potential, ±0.5 kcal/mol)

molecule,weakest bond,bond dissociation enthalpy (kcal/mol)
COOC(=O)CB(O)O,O-O,35.9